Conformers, computed (isolated molecules, atoms numbered as in the SMILES, hydrogens last, machine-learned potential, ±0.4 kJ/mol)

C=C[SiH2]OCc1ccc(C#N)cc1

conformer: shape | relative energy (kJ/mol)
1: C1-C2-Si3-O4 -118°; C2-Si3-O4-C5 60°; Si3-O4-C5-C6 -167°; O4-C5-C6-C7 179° | 0.0
2: C1-C2-Si3-O4 119°; C2-Si3-O4-C5 -54°; Si3-O4-C5-C6 92°; O4-C5-C6-C7 -154° | 0.0
3: C1-C2-Si3-O4 -117°; C2-Si3-O4-C5 50°; Si3-O4-C5-C6 74°; O4-C5-C6-C7 -144° | 0.9
4: C1-C2-Si3-O4 -7°; C2-Si3-O4-C5 -84°; Si3-O4-C5-C6 105°; O4-C5-C6-C7 -121° | 3.5
5: C1-C2-Si3-O4 -118°; C2-Si3-O4-C5 -174°; Si3-O4-C5-C6 84°; O4-C5-C6-C7 -127° | 5.1

C=C[SiH2]OCc1cccs1

1: C1-C2-Si3-O4 120°; C2-Si3-O4-C5 -77°; Si3-O4-C5-C6 52°; O4-C5-C6-C7 -108° | 0.0
2: C1-C2-Si3-O4 -116°; C2-Si3-O4-C5 54°; Si3-O4-C5-C6 56°; O4-C5-C6-C7 -112° | 0.6
3: C1-C2-Si3-O4 -125°; C2-Si3-O4-C5 54°; Si3-O4-C5-C6 -82°; O4-C5-C6-C7 -45° | 6.0
4: C1-C2-Si3-O4 118°; C2-Si3-O4-C5 -61°; Si3-O4-C5-C6 -139°; O4-C5-C6-C7 119° | 7.6
5: C1-C2-Si3-O4 -118°; C2-Si3-O4-C5 61°; Si3-O4-C5-C6 -172°; O4-C5-C6-C7 -1° | 8.2